Computed conformers (isolated molecules, atoms numbered as in the SMILES, hydrogens last, machine-learned potential, ±0.4 kJ/mol):

**C=C[C@H](S)O/C=C\c1ccc(Cl)cc1**

conformer: shape, energy above the lowest (kJ/mol)
- 1: C1-C2-C3-S4 -112°; C2-C3-S4-H19 -56°; C2-C3-O5-C6 -169°; C3-O5-C6-C7 -180°; C6-C7-C8-C9 177°, 0.0
- 2: C1-C2-C3-S4 -112°; C2-C3-S4-H19 -52°; C2-C3-O5-C6 -171°; C3-O5-C6-C7 177°; C6-C7-C8-C9 177°, 0.0
- 3: C1-C2-C3-S4 -15°; C2-C3-S4-H19 -55°; C2-C3-O5-C6 -165°; C3-O5-C6-C7 171°; C6-C7-C8-C9 -176°, 0.4
- 4: C1-C2-C3-S4 -118°; C2-C3-S4-H19 -49°; C2-C3-O5-C6 -72°; C3-O5-C6-C7 169°; C6-C7-C8-C9 -172°, 4.4
- 5: C1-C2-C3-S4 -115°; C2-C3-S4-H19 66°; C2-C3-O5-C6 -165°; C3-O5-C6-C7 -177°; C6-C7-C8-C9 179°, 5.0

**C=C[C@H](S)O/C=C/c1ccc(N)cc1**

- 1: C1-C2-C3-S4 121°; C2-C3-S4-H19 -53°; C2-C3-O5-C6 -169°; C3-O5-C6-C7 -177°; C6-C7-C8-C9 -18°, 0.0
- 2: C1-C2-C3-S4 117°; C2-C3-S4-H19 -47°; C2-C3-O5-C6 -84°; C3-O5-C6-C7 11°; C6-C7-C8-C9 28°, 2.6
- 3: C1-C2-C3-S4 -106°; C2-C3-S4-H19 -35°; C2-C3-O5-C6 -165°; C3-O5-C6-C7 1°; C6-C7-C8-C9 -159°, 3.5
- 4: C1-C2-C3-S4 -110°; C2-C3-S4-H19 -55°; C2-C3-O5-C6 -169°; C3-O5-C6-C7 158°; C6-C7-C8-C9 160°, 3.9
- 5: C1-C2-C3-S4 -105°; C2-C3-S4-H19 -175°; C2-C3-O5-C6 -167°; C3-O5-C6-C7 -143°; C6-C7-C8-C9 -156°, 5.4

**C=C[C@H](S)O/C=C\c1ccc(N)cc1**

- 1: C1-C2-C3-S4 -112°; C2-C3-S4-H19 -56°; C2-C3-O5-C6 -169°; C3-O5-C6-C7 -175°; C6-C7-C8-C9 176°, 0.0
- 2: C1-C2-C3-S4 -111°; C2-C3-S4-H19 -54°; C2-C3-O5-C6 -170°; C3-O5-C6-C7 174°; C6-C7-C8-C9 -1°, 0.0
- 3: C1-C2-C3-S4 -16°; C2-C3-S4-H19 -56°; C2-C3-O5-C6 -164°; C3-O5-C6-C7 -177°; C6-C7-C8-C9 180°, 0.0
- 4: C1-C2-C3-S4 -107°; C2-C3-S4-H19 -173°; C2-C3-O5-C6 -164°; C3-O5-C6-C7 -155°; C6-C7-C8-C9 178°, 2.3
- 5: C1-C2-C3-S4 -114°; C2-C3-S4-H19 63°; C2-C3-O5-C6 -166°; C3-O5-C6-C7 -169°; C6-C7-C8-C9 -4°, 4.8